Conformers, computed (gas phase, atoms numbered as in the SMILES, hydrogens last, ±0.4 kJ/mol)

C1CS[C@@H]2CCNCC[C@H]2C1:

{"conformer": "1", "shape": "C5 on C4 equatorial; C9 on C10 equatorial", "energy_above_the_lowest_kj_per_mol": 0.00}
{"conformer": "2", "shape": "differs in other angles", "energy_above_the_lowest_kj_per_mol": 11.39}
{"conformer": "3", "shape": "differs in other angles", "energy_above_the_lowest_kj_per_mol": 17.41}

C1CS[C@@H]2CCO[C@@H]2C1:

{"conformer": "1", "shape": "C5 on C4 equatorial; O7 on C8 axial", "energy_above_the_lowest_kj_per_mol": 0.00}
{"conformer": "2", "shape": "differs in other angles", "energy_above_the_lowest_kj_per_mol": 14.23}

C1CS[C@@H]2CCO[C@H]2C1:

{"conformer": "1", "shape": "C5 on C4 equatorial; O7 on C8 equatorial", "energy_above_the_lowest_kj_per_mol": 0.00}
{"conformer": "2", "shape": "differs in other angles", "energy_above_the_lowest_kj_per_mol": 19.53}

C1CS[C@@H]2CCOC[C@@H]2C1:

{"conformer": "1", "shape": "differs in other angles", "energy_above_the_lowest_kj_per_mol": 0.00}
{"conformer": "2", "shape": "differs in other angles", "energy_above_the_lowest_kj_per_mol": 11.97}
{"conformer": "3", "shape": "differs in other angles", "energy_above_the_lowest_kj_per_mol": 15.68}
{"conformer": "4", "shape": "differs in other angles", "energy_above_the_lowest_kj_per_mol": 23.89}
{"conformer": "5", "shape": "differs in other angles", "energy_above_the_lowest_kj_per_mol": 31.12}

C1CS[C@@H]2CCOCC[C@@H]2C1:

{"conformer": "1", "shape": "C5 on C4 equatorial; C9 on C10 axial", "energy_above_the_lowest_kj_per_mol": 0.00}
{"conformer": "2", "shape": "C5 on C4 equatorial; C9 on C10 axial", "energy_above_the_lowest_kj_per_mol": 13.87}
{"conformer": "3", "shape": "differs in other angles", "energy_above_the_lowest_kj_per_mol": 20.84}
{"conformer": "4", "shape": "differs in other angles", "energy_above_the_lowest_kj_per_mol": 22.38}
{"conformer": "5", "shape": "differs in other angles", "energy_above_the_lowest_kj_per_mol": 24.92}

C1CS[C@@H]2CCOCC[C@H]2C1:

{"conformer": "1", "shape": "C5 on C4 equatorial; C9 on C10 equatorial", "energy_above_the_lowest_kj_per_mol": 0.00}
{"conformer": "2", "shape": "C5 on C4 equatorial; C9 on C10 equatorial", "energy_above_the_lowest_kj_per_mol": 10.38}
{"conformer": "3", "shape": "differs in other angles", "energy_above_the_lowest_kj_per_mol": 15.33}